# Reaction energies, computed (gas phase, 298.15 K, ±3 kJ/mol)

| reaction | type | reaction enthalpy (kJ/mol) | Gibbs energy of reaction (kJ/mol) |
| --- | --- | --- | --- |
| Nc1cc([N+](=O)[O-])ccn1 + nitric acid (O[N+](=O)[O-]) = Nc1cc([N+](=O)[O-])c([N+](=O)[O-])cn1 + water (O) | nitration of the aromatic ring with nitric acid | -82.0 | -76.7 |